Conformers of CC(=O)NCOC(=O)c1cccc(S)c1, computed (isolated molecules, atoms numbered as in the SMILES, hydrogens last, machine-learned potential, ±0.1 kcal/mol):

conformer: shape, relative energy (kcal/mol)
1: C1-C2-N4-C5 174°; C2-N4-C5-O6 -90°; N4-C5-O6-C7 -69°; C5-O6-C7-O8 1°; O6-C7-C9-C10 -3°, 0.00
2: C1-C2-N4-C5 174°; C2-N4-C5-O6 -89°; N4-C5-O6-C7 -70°; C5-O6-C7-O8 1°; O6-C7-C9-C10 176°, 0.02
3: C1-C2-N4-C5 -174°; C2-N4-C5-O6 91°; N4-C5-O6-C7 69°; C5-O6-C7-O8 -2°; O6-C7-C9-C10 2°, 0.19
4: C1-C2-N4-C5 175°; C2-N4-C5-O6 -89°; N4-C5-O6-C7 -69°; C5-O6-C7-O8 1°; O6-C7-C9-C10 177°, 0.28
5: C1-C2-N4-C5 175°; C2-N4-C5-O6 -86°; N4-C5-O6-C7 -175°; C5-O6-C7-O8 2°; O6-C7-C9-C10 3°, 2.95